## Bond lengths and angles of C/N=N/CC(N)=O (computed, isolated molecules, atoms numbered as in the SMILES, hydrogens last)

bond: length (Å)
- C1-N2: 1.459
- N2=N3: 1.239
- N3-C4: 1.463
- C4-C5: 1.519
- C5-N6: 1.352
- C5=O7: 1.214

angle: value (degrees)
- C1-N2-N3: 112.7
- N2-N3-C4: 112.6
- N3-C4-C5: 112.4
- C4-C5-N6: 115.5
- C4-C5-O7: 120.6
- N6-C5-O7: 123.9